# Geometry and vibrations, computed (isolated molecules, Å, at the energy minimum)

## C[Si](C)(C)C[C@H]1C[C@H]2OCC[C@@]12C#N, C11H19NOSi

Harmonic vibrations (cm^-1): 18, 48, 86, 89, 113, 149, 156, 162, 172, 180, 188, 196, 223, 242, 271, 280, 346, 408, 429, 507, 545, 563, 596, 615, 674, 675, 677, 699, 708, 717, 757, 788, 806, 845, 862, 867, 882, 895, 911, 936, 990, 1000, 1016, 1060, 1095, 1116, 1118, 1167, 1183, 1217, 1225, 1236, 1249, 1263, 1269, 1290, 1290, 1298, 1298, 1346, 1353, 1380, 1401, 1450, 1458, 1459, 1460, 1471, 1472, 1476, 1483, 1492, 1530, 2279, 3001, 3016, 3026, 3026, 3027, 3046, 3066, 3073, 3078, 3106, 3108, 3109, 3110, 3112, 3115, 3126, 3129, 3137, 3140
Zero-point energy: 7.608 eV
Entropy at 298.15 K (vibrations below 60 cm^-1 counted as 60): 535.4 J/(mol K)
Rotational constants (GHz): 0.971, 0.366, 0.326

33
C11H19NOSi
C -0.875 -2.700 -2.182
Si -0.451 -2.042 -0.487
C -1.674 -2.679 0.773
C 1.273 -2.589 -0.017
C -0.562 -0.162 -0.556
C -0.205 0.548 0.735
C 1.290 0.641 1.135
C 1.154 2.161 1.359
O 1.922 2.985 0.518
C 1.347 2.894 -0.780
C -0.162 2.871 -0.547
C -0.300 2.116 0.780
C -1.374 2.628 1.610
N -2.236 3.010 2.283
H -0.844 -3.791 -2.200
H -1.876 -2.391 -2.488
H -0.170 -2.336 -2.931
H -1.669 -3.770 0.795
H -2.689 -2.356 0.536
H -1.439 -2.329 1.779
H 1.345 -3.678 -0.049
H 1.538 -2.270 0.992
H 2.022 -2.189 -0.702
H -1.592 0.085 -0.841
H 0.075 0.194 -1.373
H -0.797 0.149 1.559
H 1.974 0.408 0.320
H 1.584 0.068 2.011
H 1.271 2.505 2.382
H 1.685 3.754 -1.351
H 1.682 1.982 -1.284
H -0.533 3.886 -0.420
H -0.713 2.396 -1.356

## C[Si](C)(C)C[C@H]1C[C@@H]2OCC[C@@]12C#N, C11H19NOSi

Harmonic vibrations (cm^-1): 18, 61, 74, 114, 128, 145, 148, 162, 173, 177, 190, 198, 206, 222, 242, 287, 330, 363, 421, 483, 543, 565, 612, 647, 676, 683, 697, 704, 709, 717, 740, 771, 816, 832, 844, 866, 876, 881, 902, 919, 948, 963, 1006, 1039, 1090, 1123, 1143, 1163, 1191, 1200, 1219, 1222, 1234, 1255, 1281, 1284, 1290, 1291, 1298, 1336, 1364, 1380, 1449, 1456, 1458, 1459, 1460, 1472, 1473, 1477, 1497, 1499, 1519, 2277, 2995, 3014, 3026, 3026, 3026, 3059, 3065, 3080, 3085, 3092, 3107, 3109, 3109, 3110, 3111, 3112, 3124, 3145, 3154
Zero-point energy: 7.595 eV
Entropy at 298.15 K (vibrations below 60 cm^-1 counted as 60): 536.3 J/(mol K)
Rotational constants (GHz): 1.069, 0.368, 0.361

33
C11H19NOSi
C -1.883 2.779 -1.378
Si -1.573 1.372 -0.190
C -0.533 1.965 1.245
C -3.197 0.715 0.460
C -0.700 -0.010 -1.130
C -0.311 -1.205 -0.273
C 0.324 -2.449 -1.020
C 1.660 -1.761 -0.721
O 2.947 -2.187 -0.364
C 3.426 -1.055 0.422
C 2.205 -0.126 0.794
C 1.073 -1.109 0.505
C 0.991 -2.054 1.620
N 0.897 -2.755 2.536
H -2.417 3.594 -0.889
H -2.483 2.452 -2.228
H -0.946 3.182 -1.766
H -1.066 2.738 1.801
H 0.413 2.392 0.911
H -0.310 1.154 1.940
H -3.048 -0.086 1.185
H -3.759 1.507 0.959
H -3.819 0.325 -0.347
H -1.392 -0.350 -1.908
H 0.166 0.396 -1.662
H -1.127 -1.483 0.392
H 0.169 -3.362 -0.449
H 0.061 -2.595 -2.064
H 1.752 -0.967 -1.472
H 4.162 -0.505 -0.163
H 3.900 -1.465 1.310
H 2.268 0.226 1.820
H 2.150 0.728 0.123

## C[Si](C)(C)C[C@H]1CNC[C@]1(N)/C=C/N1CCC[C@@]1(C=O)/C=N/O, C16H30N4O2Si

Harmonic vibrations (cm^-1): 10, 18, 22, 32, 46, 60, 83, 93, 99, 105, 114, 127, 151, 158, 163, 168, 170, 182, 186, 198, 206, 218, 229, 238, 258, 265, 282, 288, 293, 316, 364, 374, 399, 414, 424, 437, 475, 505, 525, 584, 617, 633, 659, 670, 675, 700, 704, 718, 721, 738, 766, 772, 780, 798, 807, 818, 846, 861, 865, 879, 884, 893, 921, 928, 948, 954, 956, 978, 979, 984, 1019, 1026, 1053, 1061, 1088, 1095, 1099, 1140, 1150, 1169, 1182, 1189, 1200, 1236, 1242, 1247, 1254, 1276, 1278, 1283, 1287, 1287, 1288, 1295, 1322, 1326, 1334, 1338, 1350, 1358, 1365, 1373, 1388, 1407, 1416, 1442, 1448, 1454, 1459, 1460, 1461, 1472, 1472, 1478, 1482, 1501, 1508, 1527, 1537, 1645, 1699, 1702, 1774, 2957, 2990, 3002, 3011, 3017, 3020, 3023, 3024, 3026, 3055, 3065, 3067, 3068, 3086, 3091, 3103, 3105, 3106, 3107, 3109, 3116, 3121, 3130, 3144, 3166, 3176, 3481, 3561, 3569, 3838
Zero-point energy: 12.337 eV
Entropy at 298.15 K (vibrations below 60 cm^-1 counted as 60): 746.5 J/(mol K)
Rotational constants (GHz): 0.303, 0.134, 0.120

53
C16H30N4O2Si
C -0.378 -3.949 -0.854
Si -1.880 -2.887 -0.517
C -3.245 -3.339 -1.714
C -2.488 -3.186 1.226
C -1.413 -1.074 -0.661
C -0.604 -0.671 -1.886
C -1.327 -0.819 -3.236
N -0.712 0.170 -4.148
C 0.308 0.892 -3.381
C -0.116 0.800 -1.907
N -1.233 1.685 -1.576
C 1.026 1.025 -0.964
C 0.897 1.646 0.218
N 1.925 1.904 1.111
C 3.228 1.281 0.915
C 3.982 1.514 2.235
C 3.014 2.309 3.123
C 1.637 1.997 2.545
C 1.115 0.637 3.012
O 1.734 -0.110 3.728
C 0.638 3.076 2.807
N -0.361 2.824 3.553
O -1.159 3.956 3.723
H 0.445 -3.689 -0.185
H -0.606 -5.005 -0.705
H -0.025 -3.828 -1.879
H -2.930 -3.240 -2.753
H -4.121 -2.704 -1.568
H -3.559 -4.373 -1.561
H -3.339 -2.544 1.459
H -2.806 -4.221 1.361
H -1.705 -2.980 1.958
H -2.319 -0.463 -0.597
H -0.827 -0.824 0.233
H 0.305 -1.279 -1.925
H -1.216 -1.828 -3.635
H -2.399 -0.635 -3.121
H -1.412 0.817 -4.476
H 0.403 1.921 -3.728
H 1.278 0.401 -3.510
H -0.959 2.647 -1.741
H -2.020 1.496 -2.185
H 1.983 0.620 -1.270
H -0.073 2.027 0.517
H 3.717 1.738 0.054
H 3.118 0.211 0.703
H 4.218 0.562 2.703
H 4.912 2.054 2.078
H 3.074 2.027 4.171
H 3.192 3.380 3.031
H 0.149 0.341 2.568
H 0.797 4.058 2.365
H -1.867 3.632 4.286

## C[Si](C)(C)C[C@H]1CNC[C@]1(N)/C=C\N1CCC[C@]1(C=O)/C=N\O, C16H30N4O2Si

Harmonic vibrations (cm^-1): 17, 28, 33, 51, 58, 78, 88, 104, 112, 125, 136, 150, 154, 171, 177, 183, 188, 202, 202, 205, 227, 231, 236, 260, 260, 284, 285, 299, 316, 356, 391, 410, 423, 442, 450, 495, 515, 571, 591, 616, 619, 630, 655, 678, 681, 699, 706, 708, 715, 723, 751, 774, 791, 811, 827, 843, 851, 864, 867, 880, 883, 887, 896, 919, 925, 934, 941, 952, 960, 962, 1003, 1012, 1037, 1063, 1066, 1087, 1112, 1135, 1141, 1151, 1156, 1176, 1205, 1217, 1228, 1230, 1238, 1259, 1283, 1287, 1288, 1294, 1297, 1318, 1328, 1330, 1340, 1346, 1360, 1361, 1378, 1387, 1392, 1398, 1408, 1457, 1459, 1460, 1461, 1469, 1471, 1472, 1476, 1477, 1493, 1498, 1500, 1511, 1515, 1640, 1689, 1704, 1776, 2930, 2993, 3013, 3020, 3024, 3026, 3032, 3040, 3044, 3056, 3066, 3072, 3091, 3101, 3104, 3105, 3106, 3108, 3108, 3115, 3117, 3134, 3136, 3161, 3164, 3196, 3475, 3517, 3569, 3836
Zero-point energy: 12.383 eV
Entropy at 298.15 K (vibrations below 60 cm^-1 counted as 60): 722.9 J/(mol K)
Rotational constants (GHz): 0.340, 0.161, 0.138

53
C16H30N4O2Si
C 1.928 -1.804 1.463
Si 2.406 -0.131 2.153
C 4.269 0.024 2.166
C 1.767 -0.001 3.906
C 1.709 1.194 1.018
C 0.182 1.244 0.922
C -0.452 1.891 2.188
N -1.210 3.084 1.781
C -0.619 3.458 0.506
C -0.353 2.140 -0.244
N 0.593 2.268 -1.358
C -1.686 1.627 -0.738
C -2.073 0.406 -1.151
N -1.346 -0.757 -1.337
C 0.024 -0.769 -1.849
C 0.328 -2.251 -1.972
C -1.000 -2.845 -2.435
C -2.070 -1.973 -1.738
C -2.485 -2.652 -0.436
O -3.608 -2.969 -0.136
C -3.283 -1.775 -2.610
N -3.361 -1.137 -3.712
O -2.133 -0.562 -4.070
H 2.355 -1.952 0.470
H 2.288 -2.610 2.105
H 0.844 -1.905 1.381
H 4.583 0.974 2.601
H 4.676 -0.029 1.155
H 4.727 -0.776 2.751
H 2.225 -0.773 4.527
H 2.002 0.967 4.352
H 0.686 -0.135 3.954
H 2.136 0.992 0.029
H 2.098 2.173 1.323
H -0.206 0.232 0.789
H -1.101 1.208 2.733
H 0.342 2.202 2.870
H -2.171 2.813 1.615
H -1.264 4.138 -0.051
H 0.335 3.963 0.689
H 0.114 2.693 -2.143
H 1.350 2.891 -1.099
H -2.496 2.349 -0.717
H -3.129 0.289 -1.366
H 0.065 -0.265 -2.819
H 0.695 -0.247 -1.176
H 0.612 -2.655 -1.001
H 1.135 -2.452 -2.674
H -1.116 -3.898 -2.178
H -1.111 -2.741 -3.512
H -1.635 -2.815 0.253
H -4.211 -2.232 -2.294
H -2.355 -0.106 -4.885